**Conformers, computed (gas phase, atoms numbered as in the SMILES, hydrogens last, machine-learned potential, ±0.4 kJ/mol)**

FC(F)(F)O[C@H]1N[C@@H]1C(F)(F)F:

conformer	shape	relative energy (kJ/mol)
1	F1-C2-O5-C6 -178°; C2-O5-C6-N7 95°; N7-C8-C9-F10 -38°	0.0
2	F1-C2-O5-C6 -178°; C2-O5-C6-N7 -161°; N7-C8-C9-F10 -39°	1.1

15
FC(F)(F)O[C@H]1N[C@@H]1C(F)(F)F conformer 1, 0.0 kJ/mol
F -1.477 -0.693 3.274
C -0.960 0.117 2.374
F 0.144 0.668 2.869
F -1.824 1.113 2.150
O -0.725 -0.600 1.255
C -0.125 0.122 0.217
N 1.313 0.026 0.136
C 0.483 -0.679 -0.847
C 0.414 -0.184 -2.258
F 0.418 1.155 -2.311
F 1.458 -0.613 -2.969
F -0.692 -0.612 -2.866
H -0.614 1.057 -0.016
H 1.703 0.879 -0.249
H 0.487 -1.756 -0.759

15
FC(F)(F)O[C@H]1N[C@@H]1C(F)(F)F conformer 2, 1.1 kJ/mol
F -2.738 1.234 -1.942
C -1.803 0.440 -1.466
F -1.404 -0.382 -2.440
F -2.335 -0.323 -0.510
O -0.796 1.209 -1.005
C 0.299 0.489 -0.501
N 1.124 1.282 0.356
C 0.353 0.179 0.939
C 1.055 -1.065 1.386
F 2.044 -1.399 0.545
F 1.599 -0.909 2.594
F 0.212 -2.094 1.452
H 0.752 -0.179 -1.219
H 2.100 1.037 0.235
H -0.464 0.481 1.578

C[Si](C)(C)[C@H]1[C@@H](N(N)C=O)COC[C@H]1O:

conformer	shape	relative energy (kJ/mol)
1	C1-Si2-C5-C6 58°; C5-C6-N7-N8 59°; C6-N7-N8-H27 80°; C6-N7-C9-O10 175°; C13-C14-O15-H35 76°; Si2 on C5 equatorial; N7 on C6 axial; O15 on C14 axial; hydrogen bond N8-H···O10 2.12 Å	0.0
2	C1-Si2-C5-C6 -66°; C5-C6-N7-N8 68°; C6-N7-N8-H27 -57°; C6-N7-C9-O10 3°; C13-C14-O15-H35 -54°; Si2 on C5 equatorial; N7 on C6 axial; O15 on C14 axial; hydrogen bond N8-H···O15 2.09 Å	10.4
3	C1-Si2-C5-C6 -61°; C5-C6-N7-N8 64°; C6-N7-N8-H27 -131°; C6-N7-C9-O10 176°; C13-C14-O15-H35 86°	19.8

C[Si](C)(C)[C@H]1[C@@H](O)COC[C@@H]1N(N)C=O:

conformer	shape	relative energy (kJ/mol)
1	C1-Si2-C5-C6 36°; C5-C6-O7-H27 86°; C10-C11-N12-N13 -66°; C11-N12-N13-H33 -112°; C11-N12-C14-O15 -174°; Si2 on C5 equatorial; O7 on C6 axial; N12 on C11 equatorial	0.0
2	C1-Si2-C5-C6 38°; C5-C6-O7-H27 163°; C10-C11-N12-N13 -64°; C11-N12-N13-H33 134°; C11-N12-C14-O15 -177°; Si2 on C5 equatorial; O7 on C6 axial; N12 on C11 equatorial	4.7
3	C1-Si2-C5-C6 156°; C5-C6-O7-H27 82°; C10-C11-N12-N13 -69°; C11-N12-N13-H33 -116°; C11-N12-C14-O15 1°; Si2 on C5 equatorial; O7 on C6 axial; N12 on C11 equatorial	9.2
4	C1-Si2-C5-C6 40°; C5-C6-O7-H27 87°; C10-C11-N12-N13 114°; C11-N12-N13-H33 -59°; C11-N12-C14-O15 1°; Si2 on C5 equatorial; O7 on C6 axial; N12 on C11 equatorial	13.9

C[Si](C)(C)[C@@H]1[C@@H](N(N)C=O)COC[C@H]1O:

conformer	shape	relative energy (kJ/mol)
1	C1-Si2-C5-C6 -73°; C5-C6-N7-N8 59°; C6-N7-N8-H27 134°; C6-N7-C9-O10 -175°; C13-C14-O15-H35 -62°; Si2 on C5 equatorial; N7 on C6 equatorial; O15 on C14 equatorial	0.0
2	C1-Si2-C5-C6 -73°; C5-C6-N7-N8 58°; C6-N7-N8-H27 131°; C6-N7-C9-O10 -175°; C13-C14-O15-H35 65°; Si2 on C5 equatorial; N7 on C6 equatorial; O15 on C14 equatorial	0.3
3	C1-Si2-C5-C6 -65°; C5-C6-N7-N8 55°; C6-N7-N8-H27 113°; C6-N7-C9-O10 165°; C13-C14-O15-H35 114°	6.3
4	C1-Si2-C5-C6 57°; C5-C6-N7-N8 -124°; C6-N7-N8-H27 -59°; C6-N7-C9-O10 0°; C13-C14-O15-H35 70°; Si2 on C5 equatorial; N7 on C6 equatorial; O15 on C14 equatorial	12.3

O=C(/C=C/[C@H](O)[C@@H]1CO1)C1CCC1:

conformer	shape	relative energy (kJ/mol)
1	O1-C2-C3-C4 -2°; C3-C4-C5-O6 -2°; C4-C5-O6-H17 -80°; C4-C5-C7-C8 157°; O1-C2-C10-C11 -3°; hydrogen bond O6-H···O9 2.19 Å	0.0
2	O1-C2-C3-C4 2°; C3-C4-C5-O6 1°; C4-C5-O6-H17 -82°; C4-C5-C7-C8 159°; O1-C2-C10-C11 7°; hydrogen bond O6-H···O9 2.16 Å	0.2
3	O1-C2-C3-C4 2°; C3-C4-C5-O6 3°; C4-C5-O6-H17 -177°; C4-C5-C7-C8 -100°; O1-C2-C10-C11 3°	0.7
4	O1-C2-C3-C4 -179°; C3-C4-C5-O6 0°; C4-C5-O6-H17 -78°; C4-C5-C7-C8 157°; O1-C2-C10-C11 102°; hydrogen bond O6-H···O9 2.21 Å	0.9
5	O1-C2-C3-C4 180°; C3-C4-C5-O6 -122°; C4-C5-O6-H17 -80°; C4-C5-C7-C8 154°; O1-C2-C10-C11 3°; hydrogen bond O6-H···O9 2.18 Å	1.4